Heats of reaction, calculated (gas phase, 298.15 K, machine-learned potential, ±0.7 kcal/mol)

reaction: type | ΔH (kcal/mol)
NCc1cscc1C(F)(F)F + C -> Cc1cscc1CN + FC(F)F: exchange of groups with methane | 4.9
NCc1cscc1C(F)(F)F + C -> CN + Cc1cscc1C(F)(F)F: exchange of groups with methane | 3.5
NCc1cscc1C(F)(F)F + ClCl -> NC(Cl)c1cscc1C(F)(F)F + Cl: chlorination of a saturated carbon | -32.2
NCc1cscc1C(F)(F)F + O[N+](=O)[O-] -> NCc1csc([N+](=O)[O-])c1C(F)(F)F + O: nitration of the aromatic ring with nitric acid | -18.6
NCc1cscc1C(F)(F)F + ClCl -> NCc1csc(Cl)c1C(F)(F)F + Cl: chlorination of the aromatic ring | -21.8
NCc1cscc1C(F)(F)F + O[N+](=O)[O-] -> NCc1c(C(F)(F)F)csc1[N+](=O)[O-] + O: nitration of the aromatic ring with nitric acid | -25.0
NCc1cscc1C(F)(F)F + ClCl -> NCc1c(C(F)(F)F)csc1Cl + Cl: chlorination of the aromatic ring | -25.6
NCc1cscc1C1CC1 + ClCl -> NCc1cscc1C1(Cl)CC1 + Cl: chlorination of a saturated carbon | -29.1
NCc1cscc1C1CC1 + C -> CN + Cc1cscc1C1CC1: exchange of groups with methane | 4.1
NCc1cscc1C1CC1 + [H][H] -> CC(C)c1cscc1CN: opening of the three-membered ring with hydrogen | -36.4
NCc1cscc1C1CC1 + ClCl -> NCc1csc(Cl)c1C1CC1 + Cl: chlorination of the aromatic ring | -25.4
NCc1cscc1C1CC1 + ClCl -> NCc1c(C2CC2)csc1Cl + Cl: chlorination of the aromatic ring | -26.3
NCc1cscc1C1CC1 + O[N+](=O)[O-] -> NCc1csc([N+](=O)[O-])c1C1CC1 + O: nitration of the aromatic ring with nitric acid | -24.6
NCc1cscc1C1CC1 + ClCl -> NCc1cscc1C1CC1Cl + Cl: chlorination of a saturated carbon | -29.0
NCc1cscc1C1CC1 + [H][H] -> CCCc1cscc1CN: opening of the three-membered ring with hydrogen | -35.6
NCc1cscc1C=O + ClCl -> NC(Cl)c1cscc1C=O + Cl: chlorination of a saturated carbon | -32.9
NCc1cscc1C=O + CO -> COC(O)c1cscc1CN: addition of methanol to the carbonyl group | -9.3
NCc1cscc1C=O + CN -> CN=Cc1cscc1CN + O: imine formation with methylamine | -5.4
NCc1cscc1C=O + O[N+](=O)[O-] -> NCc1c(C=O)csc1[N+](=O)[O-] + O: nitration of the aromatic ring with nitric acid | -22.5
NCc1cscc1C=O + NO -> NCc1cscc1C=NO + O: oxime formation | -12.4
NCc1cscc1C=O + O[N+](=O)[O-] -> NCc1csc([N+](=O)[O-])c1C=O + O: nitration of the aromatic ring with nitric acid | -21.6
NCc1cscc1C=O + C -> C=O + Cc1cscc1CN: exchange of groups with methane | 13.4
NCc1cscc1C=O + ClCl -> NCc1csc(Cl)c1C=O + Cl: chlorination of the aromatic ring | -24.4
NCc1cscc1CN + O[N+](=O)[O-] -> NCc1csc([N+](=O)[O-])c1CN + O: nitration of the aromatic ring with nitric acid | -26.0
NCc1cscc1CN + ClCl -> NCc1csc(Cl)c1CN + Cl: chlorination of the aromatic ring | -26.3
NCc1cscc1CN + ClCl -> NCc1cscc1C(N)Cl + Cl: chlorination of a saturated carbon | -34.0
NCc1cscc1CN + C -> CN + Cc1cscc1CN: exchange of groups with methane | 5.3
NCc1cscc1CO + O[N+](=O)[O-] -> NCc1csc([N+](=O)[O-])c1CO + O: nitration of the aromatic ring with nitric acid | -23.9
NCc1cscc1CO + ClCl -> NCc1c(CO)csc1Cl + Cl: chlorination of the aromatic ring | -26.1
NCc1cscc1CO + O[N+](=O)[O-] -> NCc1c(CO)csc1[N+](=O)[O-] + O: nitration of the aromatic ring with nitric acid | -25.8
NCc1cscc1CO -> NCc1cscc1C=O + [H][H]: loss of hydrogen from the alcohol | 16.8
NCc1cscc1CO + ClCl -> NCc1cscc1C(O)Cl + Cl: chlorination of a saturated carbon | -35.5
NCc1cscc1CO + C -> CN + Cc1cscc1CO: exchange of groups with methane | 7.6
NCc1cscc1CO + ClCl -> NC(Cl)c1cscc1CO + Cl: chlorination of a saturated carbon | -31.1
NCc1cscc1CO + ClCl -> NCc1csc(Cl)c1CO + Cl: chlorination of the aromatic ring | -25.6
NCc1cscc1Cc1ccccc1 + ClCl -> NCc1cscc1C(Cl)c1ccccc1 + Cl: chlorination of a saturated carbon | -29.1
NCc1cscc1Cc1ccccc1 + ClCl -> NCc1cscc1Cc1ccccc1Cl + Cl: chlorination of the aromatic ring | -29.5
NCc1cscc1Cc1ccccc1 + ClCl -> NCc1csc(Cl)c1Cc1ccccc1 + Cl: chlorination of the aromatic ring | -26.5
NCc1cscc1Cc1ccccc1 + C -> Cc1ccccc1 + Cc1cscc1CN: exchange of groups with methane | 3.8
NCc1cscc1Cc1ccccc1 + O[N+](=O)[O-] -> NCc1csc([N+](=O)[O-])c1Cc1ccccc1 + O: nitration of the aromatic ring with nitric acid | -26.2
NCc1cscc1Cc1ccccc1 + O[N+](=O)[O-] -> NCc1cscc1Cc1ccccc1[N+](=O)[O-] + O: nitration of the aromatic ring with nitric acid | -28.7
NCc1cscc1Cc1ccccc1 + C -> CN + Cc1cscc1Cc1ccccc1: exchange of groups with methane | 4.5
NCc1cscc1Cc1ccccc1 + ClCl -> NC(Cl)c1cscc1Cc1ccccc1 + Cl: chlorination of a saturated carbon | -34.6